Calculated bond strengths (gas phase, 298.15 K, machine-learned potential, ±1.9 kJ/mol)

**NCCC(=O)NCS**

| bond | radicals formed | bond dissociation enthalpy (kJ/mol) |
| --- | --- | --- |
| C-N | amino radical ([NH2]) + [CH2]CC(=O)NCS | 369.7 |
| C-C | [CH2]N + [CH2]C(=O)NCS | 341.4 |
| C-C | [CH2]CN + O=[C]NCS | 385.2 |
| C-N | NCC[C]=O + [NH]CS | 412.0 |
| C-N | [NH]C(=O)CCN + [CH2]S | 384.8 |
| C-S | [CH2]NC(=O)CCN + sulfanyl radical ([SH]) | 287.7 |
| N-H | [NH]CCC(=O)NCS + hydrogen atom ([H]) | 422.1 |
| C-H | N[CH]CC(=O)NCS + hydrogen atom ([H]) | 386.9 |
| C-H | NC[CH]C(=O)NCS + hydrogen atom ([H]) | 400.3 |
| N-H | NCCC(=O)[N]CS + hydrogen atom ([H]) | 456.7 |
| C-H | NCCC(=O)N[CH]S + hydrogen atom ([H]) | 383.8 |
| S-H | NCCC(=O)NC[S] + hydrogen atom ([H]) | 369.7 |

**NCCNC(=O)CBr**

| bond | radicals formed | bond dissociation enthalpy (kJ/mol) |
| --- | --- | --- |
| C-N | amino radical ([NH2]) + [CH2]CNC(=O)CBr | 367.9 |
| C-C | [CH2]N + [CH2]NC(=O)CBr | 326.1 |
| C-N | [CH2]CN + [NH]C(=O)CBr | 420.6 |
| C-N | [NH]CCN + O=[C]CBr | 411.5 |
| C-C | NCCN[C]=O + [CH2]Br | 362.1 |
| C-Br | [CH2]C(=O)NCCN + bromine atom ([Br]) | 278.4 |
| N-H | [NH]CCNC(=O)CBr + hydrogen atom ([H]) | 419.6 |
| C-H | N[CH]CNC(=O)CBr + hydrogen atom ([H]) | 382.5 |
| C-H | NC[CH]NC(=O)CBr + hydrogen atom ([H]) | 387.4 |
| N-H | NCC[N]C(=O)CBr + hydrogen atom ([H]) | 458.7 |
| C-H | NCCNC(=O)[CH]Br + hydrogen atom ([H]) | 394.8 |

**NCCNC(=O)CC=O**

| bond | radicals formed | bond dissociation enthalpy (kJ/mol) |
| --- | --- | --- |
| C-N | amino radical ([NH2]) + [CH2]CNC(=O)CC=O | 365.3 |
| C-C | [CH2]N + [CH2]NC(=O)CC=O | 320.4 |
| C-N | [CH2]CN + [NH]C(=O)CC=O | 416.3 |
| C-N | [NH]CCN + O=[C]CC=O | 414.4 |
| C-C | NCCN[C]=O + [CH2]C=O | 334.9 |
| C-C | [CH2]C(=O)NCCN + formyl radical ([CH]=O) | 333.0 |
| N-H | [NH]CCNC(=O)CC=O + hydrogen atom ([H]) | 420.0 |
| C-H | N[CH]CNC(=O)CC=O + hydrogen atom ([H]) | 379.4 |
| C-H | NC[CH]NC(=O)CC=O + hydrogen atom ([H]) | 387.4 |
| N-H | NCC[N]C(=O)CC=O + hydrogen atom ([H]) | 453.8 |
| C-H | NCCNC(=O)[CH]C=O + hydrogen atom ([H]) | 377.8 |
| C-H | NCCNC(=O)C[C]=O + hydrogen atom ([H]) | 375.1 |

**NCCNC(=O)CCN**

| bond | radicals formed | bond dissociation enthalpy (kJ/mol) |
| --- | --- | --- |
| C-N | amino radical ([NH2]) + [CH2]CNC(=O)CCN | 364.0 |
| C-C | [CH2]N + [CH2]NC(=O)CCN | 317.8 |
| C-N | [CH2]CN + [NH]C(=O)CCN | 409.8 |
| C-N | [NH]CCN + NCC[C]=O | 408.0 |
| C-C | NCCN[C]=O + [CH2]CN | 372.7 |
| C-C | [CH2]C(=O)NCCN + [CH2]N | 335.9 |
| C-N | [CH2]CC(=O)NCCN + amino radical ([NH2]) | 364.4 |
| N-H | [NH]CCNC(=O)CCN + hydrogen atom ([H]) | 415.2 |
| C-H | N[CH]CNC(=O)CCN + hydrogen atom ([H]) | 381.6 |
| C-H | NC[CH]NC(=O)CCN + hydrogen atom ([H]) | 385.0 |
| N-H | NCC[N]C(=O)CCN + hydrogen atom ([H]) | 452.0 |
| C-H | NC[CH]C(=O)NCCN + hydrogen atom ([H]) | 404.6 |
| C-H | N[CH]CC(=O)NCCN + hydrogen atom ([H]) | 386.0 |
| N-H | [NH]CCC(=O)NCCN + hydrogen atom ([H]) | 420.9 |

**NCCNC(=O)CCl**

| bond | radicals formed | bond dissociation enthalpy (kJ/mol) |
| --- | --- | --- |
| C-N | amino radical ([NH2]) + [CH2]CNC(=O)CCl | 367.7 |
| C-C | [CH2]N + [CH2]NC(=O)CCl | 325.9 |
| C-N | [CH2]CN + [NH]C(=O)CCl | 423.6 |
| C-N | [NH]CCN + O=[C]CCl | 416.0 |
| C-C | NCCN[C]=O + [CH2]Cl | 357.8 |
| C-Cl | [CH2]C(=O)NCCN + chlorine atom ([Cl]) | 336.4 |
| N-H | [NH]CCNC(=O)CCl + hydrogen atom ([H]) | 419.5 |
| C-H | N[CH]CNC(=O)CCl + hydrogen atom ([H]) | 390.3 |
| C-H | NC[CH]NC(=O)CCl + hydrogen atom ([H]) | 387.4 |
| N-H | NCC[N]C(=O)CCl + hydrogen atom ([H]) | 463.5 |
| C-H | NCCNC(=O)[CH]Cl + hydrogen atom ([H]) | 390.2 |

**NCCNC(=O)CF**

| bond | radicals formed | bond dissociation enthalpy (kJ/mol) |
| --- | --- | --- |
| C-N | amino radical ([NH2]) + [CH2]CNC(=O)CF | 367.3 |
| C-C | [CH2]N + [CH2]NC(=O)CF | 325.6 |
| C-N | [CH2]CN + [NH]C(=O)CF | 428.0 |
| C-N | [NH]CCN + O=[C]CF | 421.8 |
| C-C | NCCN[C]=O + [CH2]F | 372.2 |
| C-F | [CH2]C(=O)NCCN + fluorine atom ([F]) | 454.7 |
| N-H | [NH]CCNC(=O)CF + hydrogen atom ([H]) | 419.3 |
| C-H | N[CH]CNC(=O)CF + hydrogen atom ([H]) | 382.1 |
| C-H | NC[CH]NC(=O)CF + hydrogen atom ([H]) | 387.5 |
| N-H | NCC[N]C(=O)CF + hydrogen atom ([H]) | 463.8 |
| C-H | NCCNC(=O)[CH]F + hydrogen atom ([H]) | 399.3 |